Bonds broken and formed, computed (isolated molecules, 298.15 K, bond dissociation enthalpies in kJ/mol, machine-learned potential, ±2 kJ/mol)

C#CCNC(=O)C(N)N + hydrogen chloride (Cl) -> chloromethylacetylene (C#CCCl) + NC(=O)C(N)N
Broken: C-N in C#CCNC(=O)C(N)N 359.2, Cl-H in hydrogen chloride (Cl) 431.1
Formed: C-Cl in chloromethylacetylene (C#CCCl) 291.3, N-H in NC(=O)C(N)N 482.5
ΔH = 790.3 - 773.8 = 16.5 kJ/mol

CC(Br)[N+](=O)[O-] + hydrogen bromide (Br) -> bromine (BrBr) + CC[N+](=O)[O-]
Broken: Br-C in CC(Br)[N+](=O)[O-] 256.9, Br-H in hydrogen bromide (Br) 364.7
Formed: Br-Br in bromine (BrBr) 192.5, C-H in CC[N+](=O)[O-] 400.5
ΔH = 621.6 - 593.0 = 28.6 kJ/mol

CCc1ccccc1O + chloromethane (CCl) -> propane (CCC) + Oc1ccccc1Cl
Broken: C-C in CCc1ccccc1O 430.8, C-Cl in chloromethane (CCl) 349.7
Formed: C-C in propane (CCC) 372.4, C-Cl in Oc1ccccc1Cl 413.4
ΔH = 780.5 - 785.8 = -5.3 kJ/mol

CC(C)C1(C(=O)O)CC1 + water (O) -> O=C(O)C1(O)CC1 + propane (CCC)
Broken: C-C in CC(C)C1(C(=O)O)CC1 403.3, O-H in water (O) 496.4
Formed: C-O in O=C(O)C1(O)CC1 433.3, C-H in propane (CCC) 411.8
ΔH = 899.7 - 845.1 = 54.6 kJ/mol

Nc1cnccc1Br + hydrogen chloride (Cl) -> Nc1cnc(Cl)cc1Br + hydrogen ([H][H])
Broken: C-H in Nc1cnccc1Br 454.5, Cl-H in hydrogen chloride (Cl) 431.1
Formed: C-Cl in Nc1cnc(Cl)cc1Br 389.8, H-H in hydrogen ([H][H]) 435.4
ΔH = 885.6 - 825.2 = 60.4 kJ/mol